**Conformers of ON[C@@H](O)[C@H]1CN(/C=C\c2cc[nH]n2)CO1, computed (gas phase, atoms numbered as in the SMILES, hydrogens last, ±0.1 kcal/mol)**

conformer	shape	ΔE (kcal/mol)
1	H17-O1-N2-C3 121°; O1-N2-C3-O4 53°; N2-C3-O4-H20 -53°; N2-C3-C5-C6 -52°; C6-N7-C8-C9 54°; hydrogen bond N2-H···N14 2.18 Å	0.00
2	H17-O1-N2-C3 122°; O1-N2-C3-O4 52°; N2-C3-O4-H20 -49°; N2-C3-C5-C6 -169°; C6-N7-C8-C9 -173°	0.39
3	H17-O1-N2-C3 47°; O1-N2-C3-O4 -54°; N2-C3-O4-H20 161°; N2-C3-C5-C6 70°; C6-N7-C8-C9 51°; hydrogen bond O1-H···O4 2.16 Å; hydrogen bond O4-H···O16 2.20 Å	2.25
4	H17-O1-N2-C3 125°; O1-N2-C3-O4 56°; N2-C3-O4-H20 76°; N2-C3-C5-C6 176°; C6-N7-C8-C9 52°; hydrogen bond O4-H···O16 2.24 Å	2.72
5	H17-O1-N2-C3 -49°; O1-N2-C3-O4 60°; N2-C3-O4-H20 173°; N2-C3-C5-C6 69°; C6-N7-C8-C9 -67°; hydrogen bond O1-H···O4 2.22 Å	3.85